# Reaction thermochemistry (calculated, gas phase, 298.15 K, ±0.6 kcal/mol)

reaction: ΔH (kcal/mol) | ΔG (kcal/mol)
- COC(=O)CCC(=N)CN + O → N=C(CN)CCC(=O)O + CO: 3.4 | 3.4
- OB(O)C1=NOCC1Cl + Cl → OB(O)C1=NOCC1 + ClCl: 28.1 | 27.4
- ClC12CCOC1OCNC2 + Cl → C1CC2CNCOC2O1 + ClCl: 32.3 | 31.2